## Calculated reaction energies (isolated molecules, 298.15 K, ±0.6 kcal/mol)

reaction,type,reaction enthalpy (kcal/mol)
CCCCCCS + methane (C) -> propane (CCC) + CCCCS,exchange of groups with methane,2.8
CCCCCCS + chlorine (ClCl) -> CC(Cl)CCCCS + hydrogen chloride (Cl),chlorination of a saturated carbon,-32.1
CCCCCCS(C)(=O)=O + chlorine (ClCl) -> CCCCC(Cl)CS(C)(=O)=O + hydrogen chloride (Cl),chlorination of a saturated carbon,-29.5
CCCCCCS(C)(=O)=O + methane (C) -> butane (CCCC) + CCCS(C)(=O)=O,exchange of groups with methane,2.9
CCCCCP(=O)(O)O + chlorine (ClCl) -> CCCC(Cl)CP(=O)(O)O + hydrogen chloride (Cl),chlorination of a saturated carbon,-31.0
CCCCCP(=O)(O)O + methane (C) -> pentane (CCCCC) + methylphosphonic acid (CP(=O)(O)O),exchange of groups with methane,1.0